## Computed bond dissociation enthalpy by substituent (gas phase, 298.15 K, machine-learned potential, ±2 kJ/mol)

substituent: molecule | product | bond dissociation enthalpy (kJ/mol)
- methyl: CCC(C)CC(C)(C)C | CC[CH]CC(C)(C)C + [CH3] | 358
- carbamoyl: CC(CC(N)=O)CC(C)(C)C | [CH3] + CC(C)(C)C[CH]CC(N)=O | 360
- bromo: CC(CBr)CC(C)(C)C | [CH3] + CC(C)(C)C[CH]CBr | 349
- dimethylamino: CC(CN(C)C)CC(C)(C)C | [CH3] + CN(C)C[CH]CC(C)(C)C | 360
- nitro: CC(C[N+](=O)[O-])CC(C)(C)C | [CH3] + CC(C)(C)C[CH]C[N+](=O)[O-] | 362
- methoxy: COCC(C)CC(C)(C)C | COC[CH]CC(C)(C)C + [CH3] | 365
- fluoro: CC(CF)CC(C)(C)C | [CH3] + CC(C)(C)C[CH]CF | 364
- ethyl: CCCC(C)CC(C)(C)C | CCC[CH]CC(C)(C)C + [CH3] | 358
- hydroxymethyl: CC(CCO)CC(C)(C)C | [CH3] + CC(C)(C)C[CH]CCO | 358
- isopropyl: CC(C)CC(C)CC(C)(C)C | CC(C)C[CH]CC(C)(C)C + [CH3] | 357
- vinyl: C=CCC(C)CC(C)(C)C | C=CC[CH]CC(C)(C)C + [CH3] | 362
- trifluoromethyl: CC(CC(C)(C)C)CC(F)(F)F | [CH3] + CC(C)(C)C[CH]CC(F)(F)F | 357
- tert-butyl: CC(CC(C)(C)C)CC(C)(C)C | [CH3] + CC(C)(C)C[CH]CC(C)(C)C | 345
- cyano: CC(CC#N)CC(C)(C)C | [CH3] + CC(C)(C)C[CH]CC#N | 368
- phenyl: CC(Cc1ccccc1)CC(C)(C)C | [CH3] + CC(C)(C)C[CH]Cc1ccccc1 | 360
- acetyl: CC(=O)CC(C)CC(C)(C)C | CC(=O)C[CH]CC(C)(C)C + [CH3] | 358
- cyclopropyl: CC(CC1CC1)CC(C)(C)C | [CH3] + CC(C)(C)C[CH]CC1CC1 | 359
- chloro: CC(CCl)CC(C)(C)C | [CH3] + CC(C)(C)C[CH]CCl | 357
- carboxy: CC(CC(=O)O)CC(C)(C)C | [CH3] + CC(C)(C)C[CH]CC(=O)O | 362
- H: CC(C)CC(C)(C)C | [CH3] + C[CH]CC(C)(C)C | 358